# Tautomers (computed, gas phase, 298.15 K, ±0.5 kcal/mol)

tautomer A: tautomer B, ΔH (A to B) (kcal/mol), ΔG (A to B) (kcal/mol), B at equilibrium (%)
O=C(O)CC(=O)OO[N+](=O)[O-]: O=C(O)C=C(O)OO[N+](=O)[O-], 8.8, 10.0, <1
O=C(O)CC(=O)OO[N+](=O)[O-]: O=C(C=C(O)O)OO[N+](=O)[O-], 6.3, 7.5, <1
C[Si](C)(C)CC(=O)OCS: C[Si](C)(C)C=C(O)OCS, 26.5, 25.9, <1